# Electron affinities of radicals, computed (gas phase, 298.15 K, from a machine-learned potential, ±2 kJ/mol)

radical,anion,electron affinity (kJ/mol)
[C]#Cc1cc(C(F)(F)F)n[nH]1,[C-]#Cc1cc(C(F)(F)F)n[nH]1,367.0
C#CC1=CC(C(F)(F)F)=N[N]1,C#Cc1cc(C(F)(F)F)n[n-]1,366.5
[C]#CCC1C(=O)OCC1Br,[C-]#CCC1C(=O)OCC1Br,344.1